Computed acidities (gas phase, 298.15 K, ±0.5 kcal/mol)

**O=C(O)C(CO)NBr**

ion formed: atom, deprotonation enthalpy (kcal/mol)
- O=C([O-])C(CO)NBr: O, 322.9

**O=C(O)CCCCCCc1ccccc1**

- O=C([O-])CCCCCCc1ccccc1: O, 340.0
- O=C(O)[CH-]CCCCCc1ccccc1: C, 363.9